## Proton affinities (calculated, gas phase, 298.15 K, ±1.9 kJ/mol)

### CN(CC1CO1)[N+](=O)[O-]

| ion formed | atom | proton affinity (kJ/mol) |
| --- | --- | --- |
| C[NH+](CC1CO1)[N+](=O)[O-] | N | 826.3 |

### CN(CC=O)[N+](=O)[O-]

| ion formed | atom | proton affinity (kJ/mol) |
| --- | --- | --- |
| C[NH+](CC=O)[N+](=O)[O-] | N | 807.8 |

### CN(CCF)[N+](=O)[O-]

| ion formed | atom | proton affinity (kJ/mol) |
| --- | --- | --- |
| C[NH+](CCF)[N+](=O)[O-] | N | 809.2 |

### CN(CCN)[N+](=O)[O-]

| ion formed | atom | proton affinity (kJ/mol) |
| --- | --- | --- |
| CN(CC[NH3+])[N+](=O)[O-] | N | 920.7 |
| C[NH+](CCN)[N+](=O)[O-] | N | 860.3 |

### CN(CCO)[N+](=O)[O-]

| ion formed | atom | proton affinity (kJ/mol) |
| --- | --- | --- |
| C[NH+](CCO)[N+](=O)[O-] | N | 840.9 |

### CN(CCl)[N+](=O)[O-]

| ion formed | atom | proton affinity (kJ/mol) |
| --- | --- | --- |
| C[NH+](CCl)[N+](=O)[O-] | N | 776.8 |